**Calculated conformers (isolated molecules, atoms numbered as in the SMILES, hydrogens last, ±0.4 kJ/mol)**

CC[C@@H]1CO[C@H](S)C1:

conformer: shape, relative energy (kJ/mol)
- 1: C1-C2-C3-C4 -179°; O5-C6-S7-H18 62°, 0.0
- 2: C1-C2-C3-C4 -62°; O5-C6-S7-H18 62°, 0.3
- 3: C1-C2-C3-C4 -179°; O5-C6-S7-H18 -71°, 7.7
- 4: C1-C2-C3-C4 180°; O5-C6-S7-H18 61°, 8.7

NCC/C=C/C(=O)Cc1ccccc1:

- 1: H15-N1-C2-C3 -177°; N1-C2-C3-C4 -63°; C2-C3-C4-C5 119°; C4-C5-C6-O7 -174°; C5-C6-C8-C9 65°, 0.0
- 2: H15-N1-C2-C3 -77°; N1-C2-C3-C4 57°; C2-C3-C4-C5 108°; C4-C5-C6-O7 179°; C5-C6-C8-C9 72°, 0.1
- 3: H15-N1-C2-C3 177°; N1-C2-C3-C4 67°; C2-C3-C4-C5 -97°; C4-C5-C6-O7 20°; C5-C6-C8-C9 66°, 2.5
- 4: H15-N1-C2-C3 -180°; N1-C2-C3-C4 -66°; C2-C3-C4-C5 116°; C4-C5-C6-O7 1°; C5-C6-C8-C9 63°, 3.7
- 5: H15-N1-C2-C3 -62°; N1-C2-C3-C4 67°; C2-C3-C4-C5 -115°; C4-C5-C6-O7 177°; C5-C6-C8-C9 76°, 4.5

NCC/C=C\C(=O)Cc1ccccc1:

- 1: H15-N1-C2-C3 56°; N1-C2-C3-C4 -66°; C2-C3-C4-C5 114°; C4-C5-C6-O7 38°; C5-C6-C8-C9 80°, 0.0
- 2: H15-N1-C2-C3 61°; N1-C2-C3-C4 -178°; C2-C3-C4-C5 87°; C4-C5-C6-O7 -15°; C5-C6-C8-C9 67°, 2.8
- 3: H15-N1-C2-C3 68°; N1-C2-C3-C4 -178°; C2-C3-C4-C5 86°; C4-C5-C6-O7 -14°; C5-C6-C8-C9 71°, 2.8
- 4: H15-N1-C2-C3 -176°; N1-C2-C3-C4 -179°; C2-C3-C4-C5 87°; C4-C5-C6-O7 -16°; C5-C6-C8-C9 68°, 2.8
- 5: H15-N1-C2-C3 67°; N1-C2-C3-C4 62°; C2-C3-C4-C5 165°; C4-C5-C6-O7 8°; C5-C6-C8-C9 69°, 3.5

C=CCCc1cc(S(=O)(=O)C/C=N/O)nc(O)c1/C=C(\C)Br:

- 1: C1-C2-C3-C4 -116°; C2-C3-C4-C5 -58°; C3-C4-C5-C6 99°; C6-C7-S8-O9 3°; C7-S8-C11-C12 67°, 0.0
- 2: C1-C2-C3-C4 118°; C2-C3-C4-C5 -59°; C3-C4-C5-C6 98°; C6-C7-S8-O9 129°; C7-S8-C11-C12 58°, 3.8
- 3: C1-C2-C3-C4 117°; C2-C3-C4-C5 -61°; C3-C4-C5-C6 96°; C6-C7-S8-O9 -3°; C7-S8-C11-C12 60°, 3.8
- 4: C1-C2-C3-C4 9°; C2-C3-C4-C5 67°; C3-C4-C5-C6 49°; C6-C7-S8-O9 8°; C7-S8-C11-C12 -64°, 4.8
- 5: C1-C2-C3-C4 -114°; C2-C3-C4-C5 -61°; C3-C4-C5-C6 -75°; C6-C7-S8-O9 -135°; C7-S8-C11-C12 61°, 5.1

C=CCCc1cc(S(=O)(=O)C/C=N\O)nc(O)c1/C=C(/C)Br:

- 1: C1-C2-C3-C4 -8°; C2-C3-C4-C5 -69°; C3-C4-C5-C6 -53°; C6-C7-S8-O9 14°; C7-S8-C11-C12 67°, 0.0
- 2: C1-C2-C3-C4 118°; C2-C3-C4-C5 177°; C3-C4-C5-C6 -73°; C6-C7-S8-O9 21°; C7-S8-C11-C12 -61°, 3.7
- 3: C1-C2-C3-C4 -112°; C2-C3-C4-C5 -59°; C3-C4-C5-C6 96°; C6-C7-S8-O9 -120°; C7-S8-C11-C12 175°, 9.3
- 4: C1-C2-C3-C4 -1°; C2-C3-C4-C5 179°; C3-C4-C5-C6 95°; C6-C7-S8-O9 -11°; C7-S8-C11-C12 -172°, 9.8
- 5: C1-C2-C3-C4 117°; C2-C3-C4-C5 178°; C3-C4-C5-C6 91°; C6-C7-S8-O9 -12°; C7-S8-C11-C12 178°, 9.9

C=CCCc1cc(S(=O)(=O)C/C=N\O)nc(O)c1/C=C(\C)Br:

- 1: C1-C2-C3-C4 -113°; C2-C3-C4-C5 66°; C3-C4-C5-C6 79°; C6-C7-S8-O9 5°; C7-S8-C11-C12 -65°, 0.0
- 2: C1-C2-C3-C4 114°; C2-C3-C4-C5 62°; C3-C4-C5-C6 71°; C6-C7-S8-O9 8°; C7-S8-C11-C12 69°, 2.0
- 3: C1-C2-C3-C4 115°; C2-C3-C4-C5 -62°; C3-C4-C5-C6 101°; C6-C7-S8-O9 -6°; C7-S8-C11-C12 -72°, 4.5
- 4: C1-C2-C3-C4 0°; C2-C3-C4-C5 180°; C3-C4-C5-C6 96°; C6-C7-S8-O9 -121°; C7-S8-C11-C12 175°, 8.6
- 5: C1-C2-C3-C4 0°; C2-C3-C4-C5 -179°; C3-C4-C5-C6 -4°; C6-C7-S8-O9 -121°; C7-S8-C11-C12 175°, 13.0